# Geometry and vibrations (computed, gas phase, Å, at the energy minimum)

## C#CCC(=O)c1cccc(C(=O)O)c1, C11H8O3

Vibrational wavenumbers, cm⁻¹: 31, 49, 56, 106, 131, 155, 181, 248, 320, 340, 350, 408, 424, 449, 480, 533, 579, 605, 638, 654, 661, 686, 704, 736, 780, 838, 856, 932, 955, 973, 977, 1017, 1018, 1066, 1112, 1127, 1183, 1190, 1218, 1299, 1307, 1330, 1350, 1391, 1470, 1472, 1520, 1632, 1655, 1751, 1801, 2180, 3052, 3123, 3197, 3212, 3213, 3223, 3464, 3778
Zero-point energy: 425.8 kJ/mol
Entropy at 298.15 K (vibrations below 60 cm^-1 counted as 60): 468.4 J/(mol K)
Rotational constants (GHz): 1.029, 0.495, 0.362

22
C#CCC(=O)c1cccc(C(=O)O)c1 C11H8O3
H -0.777 1.379 -4.031
H -1.648 1.324 2.223
H 1.151 -4.445 -0.432
H 0.920 3.668 -0.893
H -0.871 -2.869 1.720
C -0.322 1.726 -3.137
C 0.395 -0.221 0.020
H 1.798 2.141 -0.763
H -2.055 -1.035 2.897
C 0.178 -1.544 0.402
C -1.369 -0.808 2.094
H 1.075 -0.034 -0.798
C -1.148 0.508 1.721
C -0.056 2.245 0.327
C 0.205 2.121 -2.129
C 0.809 2.586 -0.883
O 1.706 -2.398 -1.216
C -0.266 0.809 0.680
C 0.917 -2.602 -0.329
O -0.552 3.131 0.987
C -0.707 -1.840 1.436
O 0.618 -3.844 0.103

## NN[C@@H]1CC[C@H](S(=O)(=O)Nc2ccccc2)CC1, C12H19N3O2S

Vibrational wavenumbers, cm⁻¹: 23, 32, 34, 60, 120, 134, 160, 170, 211, 228, 252, 272, 294, 317, 324, 342, 386, 414, 422, 455, 468, 499, 507, 530, 538, 558, 624, 629, 674, 707, 739, 766, 791, 799, 837, 841, 848, 892, 910, 929, 932, 948, 962, 986, 997, 1006, 1018, 1050, 1053, 1082, 1103, 1104, 1120, 1129, 1174, 1174, 1183, 1198, 1203, 1218, 1250, 1254, 1297, 1303, 1309, 1319, 1329, 1341, 1347, 1357, 1373, 1385, 1393, 1398, 1411, 1433, 1485, 1493, 1495, 1506, 1508, 1510, 1533, 1640, 1651, 1674, 3025, 3030, 3030, 3037, 3051, 3052, 3075, 3092, 3102, 3105, 3170, 3189, 3198, 3211, 3227, 3448, 3469, 3581, 3582
Zero-point energy: 825.7 kJ/mol
Entropy at 298.15 K (vibrations below 60 cm^-1 counted as 60): 544.0 J/(mol K)
Rotational constants (GHz): 0.929, 0.199, 0.188

37
NN[C@@H]1CC[C@H](S(=O)(=O)Nc2ccccc2)CC1 C12H19N3O2S
H 0.386 0.017 3.428
H -1.069 0.711 -0.307
H -3.750 -2.390 -3.068
H 3.189 -0.582 3.005
H 1.884 -1.347 1.155
H 0.680 -1.497 -2.116
C -3.614 -0.330 -3.659
H -0.334 -1.677 0.113
H 3.045 0.039 5.389
H 3.261 1.227 4.287
C -0.199 -0.887 0.854
H -1.428 -2.498 -2.238
H -3.160 1.708 -4.157
O 0.942 1.810 -1.784
S 1.011 0.501 -1.219
H -0.816 1.582 -3.374
H 0.378 2.529 0.632
C -1.810 -1.579 -2.665
H -4.633 -0.277 -4.013
N 0.360 -0.558 -2.305
C -2.786 0.785 -3.736
C -3.118 -1.516 -3.130
H 2.340 1.185 1.408
H 0.801 -2.125 2.306
H -1.113 -0.874 1.454
C -0.983 -0.461 -2.751
C -1.469 0.726 -3.297
C 1.246 -0.078 2.758
H -0.642 1.719 1.809
O 2.271 -0.078 -0.871
H 1.595 2.047 2.759
N 2.371 -0.469 3.597
C 1.442 1.251 2.030
C 0.989 -1.199 1.762
N 2.616 0.513 4.607
C -0.114 0.479 0.173
C 0.233 1.591 1.165